Calculated conformers (gas phase, atoms numbered as in the SMILES, hydrogens last, ±0.1 kcal/mol)

C[S@@](=O)NC(=S)NCC#N:

conformer  shape                                                                                                    energy above the lowest (kcal/mol)
1          C1-S2-N4-C5 178°; S2-N4-C5-S6 -149°; N4-C5-N7-C8 177°; C5-N7-C8-C9 171°; hydrogen bond N7-H···O3 2.10 Å  0.00
2          C1-S2-N4-C5 178°; S2-N4-C5-S6 -145°; N4-C5-N7-C8 -179°; C5-N7-C8-C9 83°; hydrogen bond N7-H···O3 2.06 Å  0.02
3          C1-S2-N4-C5 163°; S2-N4-C5-S6 152°; N4-C5-N7-C8 180°; C5-N7-C8-C9 176°                                   0.03
4          C1-S2-N4-C5 92°; S2-N4-C5-S6 -19°; N4-C5-N7-C8 168°; C5-N7-C8-C9 -79°                                    1.79
5          C1-S2-N4-C5 93°; S2-N4-C5-S6 -21°; N4-C5-N7-C8 -175°; C5-N7-C8-C9 86°                                    2.13

17
C[S@@](=O)NC(=S)NCC#N conformer 1, 0.00 kcal/mol
C -1.471 0.586 2.843
S -0.981 0.914 1.155
O 0.265 1.690 1.213
N -0.510 -0.715 0.868
C -0.059 -1.090 -0.389
S -0.313 -2.615 -0.972
N 0.605 -0.119 -1.043
C 1.186 -0.378 -2.343
C 1.652 0.878 -2.934
N 2.028 1.864 -3.403
H -0.617 0.164 3.368
H -1.744 1.549 3.265
H -2.331 -0.081 2.855
H -1.068 -1.436 1.304
H 0.904 0.699 -0.525
H 0.436 -0.832 -2.989
H 2.019 -1.079 -2.274

17
C[S@@](=O)NC(=S)NCC#N conformer 2, 0.02 kcal/mol
C -1.741 -1.172 2.472
S -0.900 -1.224 0.896
O -1.929 -1.072 -0.144
N -0.204 0.339 1.102
C 0.650 0.838 0.124
S 1.948 1.774 0.520
N 0.278 0.513 -1.130
C 1.048 0.907 -2.283
C 2.164 -0.014 -2.555
N 3.026 -0.748 -2.786
H -2.378 -0.291 2.485
H -2.336 -2.080 2.523
H -1.011 -1.162 3.279
H 0.139 0.542 2.031
H -0.598 0.023 -1.264
H 0.390 0.923 -3.148
H 1.454 1.905 -2.123

17
C[S@@](=O)NC(=S)NCC#N conformer 3, 0.03 kcal/mol
C 2.464 0.925 1.775
S 0.764 1.046 1.233
O 0.454 2.474 1.170
N 1.093 0.430 -0.315
C 0.082 -0.057 -1.136
S 0.228 -0.012 -2.778
N -0.972 -0.588 -0.492
C -2.096 -1.128 -1.227
C -3.042 -1.728 -0.286
N -3.775 -2.203 0.470
H 3.083 1.515 1.101
H 2.498 1.352 2.774
H 2.769 -0.118 1.784
H 1.792 0.932 -0.852
H -0.994 -0.609 0.514
H -2.594 -0.347 -1.802
H -1.754 -1.883 -1.935

17
C[S@@](=O)NC(=S)NCC#N conformer 4, 1.79 kcal/mol
C -1.161 0.351 -2.726
S -0.490 1.725 -1.800
O -1.571 2.714 -1.692
N -0.546 0.959 -0.245
C 0.506 0.257 0.255
S 1.716 -0.317 -0.716
N 0.464 0.076 1.607
C 1.352 -0.855 2.263
C 0.903 -2.252 2.136
N 0.515 -3.338 2.062
H -1.191 0.666 -3.767
H -2.162 0.159 -2.349
H -0.504 -0.507 -2.602
H -1.169 1.471 0.368
H -0.414 0.252 2.068
H 1.411 -0.600 3.318
H 2.340 -0.761 1.819

CCO[C@@H]1CCC[C@@H]([C@@H](C)c2cnnc3ncccc23)C1:

conformer  shape                                                                                                             energy above the lowest (kcal/mol)
1          C1-C2-O3-C4 84°; C2-O3-C4-C5 -157°; C7-C8-C9-C10 67°; C8-C9-C11-C12 -104°; O3 on C4 axial; C9 on C8 equatorial    0.00
2          C1-C2-O3-C4 177°; C2-O3-C4-C5 -161°; C7-C8-C9-C10 -174°; C8-C9-C11-C12 118°; O3 on C4 axial; C9 on C8 equatorial  0.10
3          C1-C2-O3-C4 -84°; C2-O3-C4-C5 -85°; C7-C8-C9-C10 -63°; C8-C9-C11-C12 -81°; O3 on C4 axial; C9 on C8 equatorial    0.94
4          C1-C2-O3-C4 75°; C2-O3-C4-C5 -120°; C7-C8-C9-C10 -180°; C8-C9-C11-C12 -55°; O3 on C4 axial; C9 on C8 equatorial   1.44
5          C1-C2-O3-C4 -175°; C2-O3-C4-C5 -75°; C7-C8-C9-C10 -69°; C8-C9-C11-C12 96°; O3 on C4 axial; C9 on C8 equatorial    1.95

CCO[C@@H]1CCC[C@H]([C@@H](C)c2cnnc3ncccc23)C1:

conformer  shape                                                                                                                energy above the lowest (kcal/mol)
1          C1-C2-O3-C4 -85°; C2-O3-C4-C5 -86°; C7-C8-C9-C10 169°; C8-C9-C11-C12 -83°; O3 on C4 equatorial; C9 on C8 equatorial  0.00
2          C1-C2-O3-C4 -180°; C2-O3-C4-C5 -82°; C7-C8-C9-C10 54°; C8-C9-C11-C12 -70°                                            3.08
3          C1-C2-O3-C4 -179°; C2-O3-C4-C5 -81°; C7-C8-C9-C10 55°; C8-C9-C11-C12 -68°                                            3.08
4          C1-C2-O3-C4 -71°; C2-O3-C4-C5 92°; C7-C8-C9-C10 70°; C8-C9-C11-C12 119°; O3 on C4 equatorial; C9 on C8 equatorial    3.53
5          C1-C2-O3-C4 -85°; C2-O3-C4-C5 -84°; C7-C8-C9-C10 54°; C8-C9-C11-C12 -70°                                             4.07

CCO[C@@H]1CCC[C@H]([C@H](C)c2cnnc3ncccc23)C1:

conformer  shape                                                                                                                  energy above the lowest (kcal/mol)
1          C1-C2-O3-C4 -175°; C2-O3-C4-C5 -74°; C7-C8-C9-C10 66°; C8-C9-C11-C12 83°; O3 on C4 equatorial; C9 on C8 equatorial     0.00
2          C1-C2-O3-C4 -175°; C2-O3-C4-C5 -72°; C7-C8-C9-C10 177°; C8-C9-C11-C12 -116°; O3 on C4 equatorial; C9 on C8 equatorial  0.23
3          C1-C2-O3-C4 84°; C2-O3-C4-C5 -153°; C7-C8-C9-C10 -179°; C8-C9-C11-C12 68°; O3 on C4 equatorial; C9 on C8 equatorial    0.74
4          C1-C2-O3-C4 -85°; C2-O3-C4-C5 -84°; C7-C8-C9-C10 65°; C8-C9-C11-C12 84°; O3 on C4 equatorial; C9 on C8 equatorial      1.21
5          C1-C2-O3-C4 -63°; C2-O3-C4-C5 -61°; C7-C8-C9-C10 175°; C8-C9-C11-C12 -116°; O3 on C4 equatorial; C9 on C8 equatorial   1.65